Reaction thermochemistry, computed (gas phase, 298.15 K, from a machine-learned potential, ±0.9 kcal/mol)

| reaction | type | heat of reaction (kcal/mol) |
| --- | --- | --- |
| O=[N+]([O-])c1cc(Cc2ccccc2)[nH]n1 + O[N+](=O)[O-] ⇌ O=[N+]([O-])c1ccc(Cc2cc([N+](=O)[O-])n[nH]2)cc1 + O | nitration of the aromatic ring with nitric acid | -28.8 |
| O=[N+]([O-])c1cc(Cc2ccccc2)[nH]n1 + C ⇌ Cc1cc([N+](=O)[O-])n[nH]1 + Cc1ccccc1 | exchange of groups with methane | 3.0 |
| O=[N+]([O-])c1cc(Cc2ccccc2)[nH]n1 + ClCl ⇌ O=[N+]([O-])c1cc(Cc2ccc(Cl)cc2)[nH]n1 + Cl | chlorination of the aromatic ring | -28.6 |
| O=[N+]([O-])c1cc(Cc2ccccc2)[nH]n1 + ClCl ⇌ O=[N+]([O-])c1cc(C(Cl)c2ccccc2)[nH]n1 + Cl | chlorination of a saturated carbon | -26.8 |
| O=[N+]([O-])c1cc(Cc2ccccc2)[nH]n1 + 3 [H][H] ⇌ Nc1cc(Cc2ccccc2)[nH]n1 + 2 O | reduction of the nitro group with hydrogen | -112.8 |
| O=[N+]([O-])c1cc(Cc2ccccc2)[nH]n1 + ClCl ⇌ O=[N+]([O-])c1cc(Cc2ccccc2Cl)[nH]n1 + Cl | chlorination of the aromatic ring | -29.9 |
| O=[N+]([O-])c1cc(Cc2ccccc2)[nH]n1 + O[N+](=O)[O-] ⇌ O=[N+]([O-])c1n[nH]c(Cc2ccccc2)c1[N+](=O)[O-] + O | nitration of the aromatic ring with nitric acid | -20.9 |
| O=[N+]([O-])c1cc(Cc2ccccc2)n[nH]1 + ClCl ⇌ O=[N+]([O-])c1cc(C(Cl)c2ccccc2)n[nH]1 + Cl | chlorination of a saturated carbon | -26.8 |
| O=[N+]([O-])c1cc(Cc2ccccc2)n[nH]1 + O[N+](=O)[O-] ⇌ O=[N+]([O-])c1[nH]nc(Cc2ccccc2)c1[N+](=O)[O-] + O | nitration of the aromatic ring with nitric acid | -18.9 |
| O=[N+]([O-])c1cc(Cc2ccccc2)n[nH]1 + ClCl ⇌ O=[N+]([O-])c1cc(Cc2ccc(Cl)cc2)n[nH]1 + Cl | chlorination of the aromatic ring | -29.2 |
| O=[N+]([O-])c1cc(Cc2ccccc2)n[nH]1 + 3 [H][H] ⇌ Nc1cc(Cc2ccccc2)n[nH]1 + 2 O | reduction of the nitro group with hydrogen | -111.1 |
| O=[N+]([O-])c1cc(Cc2ccccc2)n[nH]1 + ClCl ⇌ O=[N+]([O-])c1[nH]nc(Cc2ccccc2)c1Cl + Cl | chlorination of the aromatic ring | -23.9 |
| O=[N+]([O-])c1cc(Cc2ccccc2)n[nH]1 + O[N+](=O)[O-] ⇌ O=[N+]([O-])c1ccc(Cc2cc([N+](=O)[O-])[nH]n2)cc1 + O | nitration of the aromatic ring with nitric acid | -30.3 |
| O=[N+]([O-])c1cc(Cl)n[nH]1 + O[N+](=O)[O-] ⇌ O=[N+]([O-])c1[nH]nc(Cl)c1[N+](=O)[O-] + O | nitration of the aromatic ring with nitric acid | -14.5 |
| O=[N+]([O-])c1cc(Cl)n[nH]1 + ClCl ⇌ O=[N+]([O-])c1[nH]nc(Cl)c1Cl + Cl | chlorination of the aromatic ring | -22.2 |
| O=[N+]([O-])c1cc(Cl)n[nH]1 + 3 [H][H] ⇌ Nc1cc(Cl)n[nH]1 + 2 O | reduction of the nitro group with hydrogen | -113.2 |